# Conformers (calculated, isolated molecules, atoms numbered as in the SMILES, hydrogens last, ±0.004 eV)

## CN(C)CF

conformer	shape	relative energy (eV)
1	C1-N2-C4-F5 65°	0.000
2	C1-N2-C4-F5 -166°	0.178

## C#CCC[C@H](O)[C@H](O)OC(F)(F)F

conformer	shape	relative energy (eV)
1	C2-C3-C4-C5 -64°; C3-C4-C5-O6 -66°; C4-C5-O6-H20 -57°; C4-C5-C7-O8 179°; C5-C7-O8-H22 -38°; hydrogen bond O8-H···O6 2.21 Å	0.000
2	C2-C3-C4-C5 -63°; C3-C4-C5-O6 -62°; C4-C5-O6-H20 175°; C4-C5-C7-O8 -63°; C5-C7-O8-H22 173°	0.031
3	C2-C3-C4-C5 -178°; C3-C4-C5-O6 -61°; C4-C5-O6-H20 180°; C4-C5-C7-O8 -63°; C5-C7-O8-H22 173°	0.050
4	C2-C3-C4-C5 173°; C3-C4-C5-O6 -178°; C4-C5-O6-H20 -53°; C4-C5-C7-O8 177°; C5-C7-O8-H22 -38°; hydrogen bond O8-H···O6 2.16 Å	0.053
5	C2-C3-C4-C5 -66°; C3-C4-C5-O6 -63°; C4-C5-O6-H20 -66°; C4-C5-C7-O8 60°; C5-C7-O8-H22 167°	0.054

## C#CCC[C@H](O)[C@@H](O)OC(F)(F)F

conformer	shape	relative energy (eV)
1	C2-C3-C4-C5 -63°; C3-C4-C5-O6 -65°; C4-C5-O6-H20 168°; C4-C5-C7-O8 64°; C5-C7-O8-H22 40°; hydrogen bond O8-H···O6 2.23 Å	0.000
2	C2-C3-C4-C5 -65°; C3-C4-C5-O6 -62°; C4-C5-O6-H20 -177°; C4-C5-C7-O8 175°; C5-C7-O8-H22 -169°	0.041
3	C2-C3-C4-C5 -179°; C3-C4-C5-O6 -61°; C4-C5-O6-H20 -175°; C4-C5-C7-O8 175°; C5-C7-O8-H22 -169°	0.059
4	C2-C3-C4-C5 -174°; C3-C4-C5-O6 59°; C4-C5-O6-H20 -179°; C4-C5-C7-O8 -180°; C5-C7-O8-H22 -168°	0.089
5	C2-C3-C4-C5 72°; C3-C4-C5-O6 46°; C4-C5-O6-H20 -176°; C4-C5-C7-O8 176°; C5-C7-O8-H22 -169°	0.091